Conformers (calculated, isolated molecules, atoms numbered as in the SMILES, hydrogens last, machine-learned potential, ±0.004 eV):

**NC[C@H]1CCCC[C@@H]1[N+](=O)[O-]**

{"conformer": "1", "shape": "H12-N1-C2-C3 156°; N1-C2-C3-C4 -67°; C7-C8-N9-O10 133°; C2 on C3 equatorial; N9 on C8 equatorial", "delta_e_ev": 0.000}
{"conformer": "2", "shape": "H12-N1-C2-C3 82°; N1-C2-C3-C4 -61°; C7-C8-N9-O10 -78°; C2 on C3 equatorial; N9 on C8 equatorial", "delta_e_ev": 0.035}
{"conformer": "3", "shape": "H12-N1-C2-C3 -171°; N1-C2-C3-C4 66°; C7-C8-N9-O10 112°; C2 on C3 equatorial; N9 on C8 equatorial", "delta_e_ev": 0.046}
{"conformer": "4", "shape": "H12-N1-C2-C3 54°; N1-C2-C3-C4 -67°; C7-C8-N9-O10 -53°; C2 on C3 equatorial; N9 on C8 equatorial", "delta_e_ev": 0.053}
{"conformer": "5", "shape": "H12-N1-C2-C3 60°; N1-C2-C3-C4 63°; C7-C8-N9-O10 -69°; C2 on C3 equatorial; N9 on C8 equatorial", "delta_e_ev": 0.073}

**CC(=O)C/N=C\C=C/c1ccc(N)cc1**

{"conformer": "1", "shape": "C1-C2-C4-N5 -16°; C2-C4-N5-C6 174°; N5-C6-C7-C8 -167°; C7-C8-C9-C10 -147°; C11-C12-N13-H26 26°", "delta_e_ev": 0.000}
{"conformer": "2", "shape": "C1-C2-C4-N5 -57°; C2-C4-N5-C6 -89°; N5-C6-C7-C8 -167°; C7-C8-C9-C10 35°; C11-C12-N13-H26 157°", "delta_e_ev": 0.005}
{"conformer": "3", "shape": "C1-C2-C4-N5 -155°; C2-C4-N5-C6 -83°; N5-C6-C7-C8 -159°; C7-C8-C9-C10 -150°; C11-C12-N13-H26 -26°", "delta_e_ev": 0.031}

**CC(=O)C/N=C\C=C\c1ccc(N)cc1**

{"conformer": "1", "shape": "C1-C2-C4-N5 -63°; C2-C4-N5-C6 -80°; N5-C6-C7-C8 -178°; C7-C8-C9-C10 -175°; C11-C12-N13-H26 -25°", "delta_e_ev": 0.000}
{"conformer": "2", "shape": "C1-C2-C4-N5 -61°; C2-C4-N5-C6 -77°; N5-C6-C7-C8 179°; C7-C8-C9-C10 5°; C11-C12-N13-H26 -158°", "delta_e_ev": 0.002}
{"conformer": "3", "shape": "C1-C2-C4-N5 -16°; C2-C4-N5-C6 -175°; N5-C6-C7-C8 179°; C7-C8-C9-C10 -2°; C11-C12-N13-H26 158°", "delta_e_ev": 0.002}
{"conformer": "4", "shape": "C1-C2-C4-N5 -15°; C2-C4-N5-C6 177°; N5-C6-C7-C8 -179°; C7-C8-C9-C10 -179°; C11-C12-N13-H26 158°", "delta_e_ev": 0.004}
{"conformer": "5", "shape": "C1-C2-C4-N5 -13°; C2-C4-N5-C6 101°; N5-C6-C7-C8 -180°; C7-C8-C9-C10 -3°; C11-C12-N13-H26 25°", "delta_e_ev": 0.046}